## Reaction enthalpies from bond strengths, calculated (isolated molecules, 298.15 K, bond dissociation enthalpies in kcal/mol, ±0.5 kcal/mol)

COC(CO)=NCCC(=O)O + hydrogen sulfide, S -> O=C(O)CS + CN=C(CO)OC
Broken: C-C in COC(CO)=NCCC(=O)O 78.5, S-H in hydrogen sulfide, S 90.9
Formed: C-S in O=C(O)CS 68.7, C-H in CN=C(CO)OC 89.7
ΔH = 169.4 - 158.4 = 11.0 kcal/mol